Conformers (calculated, isolated molecules, atoms numbered as in the SMILES, hydrogens last, machine-learned potential, ±0.1 kcal/mol)

C[C@@H](c1ccccc1)[C@H]1C[C@@H]2CNC[C@@]3(P(C)C)NCC[C@]23C1

conformer  shape                                                     relative energy (kcal/mol)
1          C1-C2-C3-C4 39°; C1-C2-C9-C10 177°; C14-C15-P16-C17 148°  0.00
2          C1-C2-C3-C4 62°; C1-C2-C9-C10 67°; C14-C15-P16-C17 148°   0.28
3          C1-C2-C3-C4 63°; C1-C2-C9-C10 67°; C14-C15-P16-C17 151°   0.44
4          C1-C2-C3-C4 29°; C1-C2-C9-C10 -56°; C14-C15-P16-C17 151°  1.75

C[C@@H](c1ccccc1)[C@H]1CC[C@@H](C(=O)O)[C@@](N)(S(C)(=O)=O)C1

conformer  shape                                                                                                                                                                                                                 relative energy (kcal/mol)
1          C1-C2-C3-C4 -154°; C1-C2-C9-C10 -60°; C11-C12-C13-O14 92°; C12-C13-O15-H38 177°; C12-C16-N17-H39 55°; C2 on C9 equatorial; C13 on C12 axial; N17 on C16 axial; S18 on C16 equatorial                                  0.00
2          C1-C2-C3-C4 64°; C1-C2-C9-C10 58°; C11-C12-C13-O14 32°; C12-C13-O15-H38 -15°; C12-C16-N17-H39 178°; C2 on C9 equatorial; C13 on C12 axial; N17 on C16 axial; S18 on C16 equatorial; hydrogen bond O15-H···O20 1.91 Å  0.02
3          C1-C2-C3-C4 59°; C1-C2-C9-C10 55°; C11-C12-C13-O14 59°; C12-C13-O15-H38 -179°; C12-C16-N17-H39 -165°; C2 on C9 equatorial; C13 on C12 axial; N17 on C16 axial; S18 on C16 equatorial                                  0.69
4          C1-C2-C3-C4 61°; C1-C2-C9-C10 55°; C11-C12-C13-O14 -123°; C12-C13-O15-H38 177°; C12-C16-N17-H39 177°; C2 on C9 equatorial; C13 on C12 axial; N17 on C16 axial; S18 on C16 equatorial                                  1.01
5          C1-C2-C3-C4 60°; C1-C2-C9-C10 56°; C11-C12-C13-O14 58°; C12-C13-O15-H38 -179°; C12-C16-N17-H39 -72°; C2 on C9 equatorial; C13 on C12 axial; N17 on C16 axial; S18 on C16 equatorial                                   1.26

C[C@@H](c1ccccc1)[C@H]1CC[C@H](C(=O)O)[C@@](N)(S(C)(=O)=O)C1

conformer  shape                                                                                                                                                                                                                          relative energy (kcal/mol)
1          C1-C2-C3-C4 -138°; C1-C2-C9-C10 168°; C11-C12-C13-O14 -59°; C12-C13-O15-H38 178°; C12-C16-N17-H39 175°; C2 on C9 equatorial; C13 on C12 equatorial; N17 on C16 axial; S18 on C16 equatorial; hydrogen bond N17-H···O14 2.24 Å  0.00
2          C1-C2-C3-C4 -116°; C1-C2-C9-C10 57°; C11-C12-C13-O14 -62°; C12-C13-O15-H38 179°; C12-C16-N17-H39 52°; C2 on C9 equatorial; C13 on C12 equatorial; N17 on C16 axial; S18 on C16 equatorial; hydrogen bond N17-H···O14 2.21 Å    0.11
3          C1-C2-C3-C4 62°; C1-C2-C9-C10 58°; C11-C12-C13-O14 -69°; C12-C13-O15-H38 -179°; C12-C16-N17-H39 -178°; C2 on C9 equatorial; C13 on C12 equatorial; N17 on C16 axial; S18 on C16 equatorial; hydrogen bond N17-H···O14 2.14 Å   0.37
4          C1-C2-C3-C4 -117°; C1-C2-C9-C10 56°; C11-C12-C13-O14 117°; C12-C13-O15-H38 -178°; C12-C16-N17-H39 -179°; C2 on C9 equatorial; C13 on C12 equatorial; N17 on C16 axial; S18 on C16 equatorial                                   0.51
5          C1-C2-C3-C4 44°; C1-C2-C9-C10 167°; C11-C12-C13-O14 -43°; C12-C13-O15-H38 13°; C12-C16-N17-H39 177°; C2 on C9 equatorial; C13 on C12 equatorial; N17 on C16 axial; S18 on C16 equatorial; hydrogen bond O15-H···O21 2.04 Å     2.46

C[C@@H](c1ccccc1)[C@@H]1CC[C@@H](SCc2cncs2)C1

conformer  shape                                                                                                    relative energy (kcal/mol)
1          C1-C2-C3-C4 61°; C1-C2-C9-C10 179°; C11-C12-S13-C14 -175°; C12-S13-C14-C15 55°; S13-C14-C15-C16 -119°    0.00
2          C1-C2-C3-C4 -119°; C1-C2-C9-C10 179°; C11-C12-S13-C14 -60°; C12-S13-C14-C15 -57°; S13-C14-C15-C16 127°   0.08
3          C1-C2-C3-C4 -123°; C1-C2-C9-C10 178°; C11-C12-S13-C14 -159°; C12-S13-C14-C15 -61°; S13-C14-C15-C16 108°  0.27
4          C1-C2-C3-C4 65°; C1-C2-C9-C10 179°; C11-C12-S13-C14 178°; C12-S13-C14-C15 55°; S13-C14-C15-C16 -124°     0.40
5          C1-C2-C3-C4 -117°; C1-C2-C9-C10 -178°; C11-C12-S13-C14 -67°; C12-S13-C14-C15 -55°; S13-C14-C15-C16 118°  0.85